**Electron affinities of radicals (computed, isolated molecules, 298.15 K, ±2 kJ/mol)**

radical,anion,electron affinity (kJ/mol)
[C]#CC(N)C(=O)OCC#N,[C-]#CC(N)C(=O)OCC#N,347.9
C#C[C](N)C(=O)OCC#N,C#C[C-](N)C(=O)OCC#N,179.5
C#CC([NH])C(=O)OCC#N,C#CC([NH-])C(=O)OCC#N,192.8
C#CC(N)C(=O)O[CH]C#N,C#CC(N)C(=O)O[CH-]C#N,187.8